# Conformers (calculated, gas phase, atoms numbered as in the SMILES, hydrogens last, ±0.4 kJ/mol)

## NCc1nc2c([nH]1)[C@H](CN)[C@@H](C=O)CC2

conformer,shape,energy above the lowest (kJ/mol)
1,H16-N1-C2-C3 -59°; N1-C2-C3-N4 -15°; C6-C8-C9-N10 67°; C8-C9-N10-H24 -175°; C8-C11-C12-O13 8°; hydrogen bond N7-H···N10 2.28 Å,0.00
2,H16-N1-C2-C3 73°; N1-C2-C3-N4 -150°; C6-C8-C9-N10 66°; C8-C9-N10-H24 -171°; C8-C11-C12-O13 -119°,1.57
3,H16-N1-C2-C3 -73°; N1-C2-C3-N4 153°; C6-C8-C9-N10 66°; C8-C9-N10-H24 -171°; C8-C11-C12-O13 -120°,1.74
4,H16-N1-C2-C3 -60°; N1-C2-C3-N4 -12°; C6-C8-C9-N10 66°; C8-C9-N10-H24 -173°; C8-C11-C12-O13 -113°; hydrogen bond N7-H···N10 2.28 Å,5.68
5,H16-N1-C2-C3 167°; N1-C2-C3-N4 154°; C6-C8-C9-N10 -172°; C8-C9-N10-H24 -63°; C8-C11-C12-O13 37°,6.70

## CC(C)[C@H]1[C@H](Oc2ncn[nH]2)C[C@H]1C

conformer,shape,energy above the lowest (kJ/mol)
1,C1-C2-C4-C5 61°; C4-C5-O6-C7 -179°; C5-O6-C7-N8 0°,0.00
2,C1-C2-C4-C5 -176°; C4-C5-O6-C7 119°; C5-O6-C7-N8 1°,2.31
3,C1-C2-C4-C5 -176°; C4-C5-O6-C7 -55°; C5-O6-C7-N8 -1°,7.38
4,C1-C2-C4-C5 -48°; C4-C5-O6-C7 87°; C5-O6-C7-N8 3°,11.50
5,C1-C2-C4-C5 87°; C4-C5-O6-C7 -179°; C5-O6-C7-N8 -1°,12.86

## CC(C)[C@H]1[C@@H](C)C[C@H]1Oc1ncn[nH]1

conformer,shape,energy above the lowest (kJ/mol)
1,C1-C2-C4-C5 69°; C7-C8-O9-C10 -79°; C8-O9-C10-N11 -1°,0.00
2,C1-C2-C4-C5 66°; C7-C8-O9-C10 -145°; C8-O9-C10-N11 0°,4.60
3,C1-C2-C4-C5 79°; C7-C8-O9-C10 -168°; C8-O9-C10-N11 -2°,7.68
4,C1-C2-C4-C5 -170°; C7-C8-O9-C10 -75°; C8-O9-C10-N11 -2°,10.42
5,C1-C2-C4-C5 174°; C7-C8-O9-C10 -168°; C8-O9-C10-N11 0°,11.12

## CC(C)[C@@H]1[C@H](Oc2ncn[nH]2)C[C@H]1C

conformer,shape,energy above the lowest (kJ/mol)
1,C1-C2-C4-C5 172°; C4-C5-O6-C7 -177°; C5-O6-C7-N8 -1°,0.00
2,C1-C2-C4-C5 161°; C4-C5-O6-C7 103°; C5-O6-C7-N8 7°,2.77
3,C1-C2-C4-C5 179°; C4-C5-O6-C7 76°; C5-O6-C7-N8 0°,4.78
4,C1-C2-C4-C5 -76°; C4-C5-O6-C7 -179°; C5-O6-C7-N8 -2°,6.22
5,C1-C2-C4-C5 50°; C4-C5-O6-C7 -179°; C5-O6-C7-N8 -3°,11.21